## Computed conformers (gas phase, atoms numbered as in the SMILES, hydrogens last, machine-learned potential, ±0.1 kcal/mol)

### CC(C)(C)[C@H]1CCC[C@@H]2CC[C@H](O)[C@@H]21

conformer	shape	ΔE (kcal/mol)
1	C1-C2-C5-C6 71°; C11-C12-O13-H37 60°	0.00
2	C1-C2-C5-C6 67°; C11-C12-O13-H37 168°	0.95
3	C1-C2-C5-C6 -77°; C11-C12-O13-H37 -48°; C2 on C5 axial; C10 on C9 equatorial; C12 on C14 axial	1.73
4	C1-C2-C5-C6 171°; C11-C12-O13-H37 175°	4.16

### CC(C)(C)[C@H]1CCC[C@H]2CC[C@H]21

conformer	shape	ΔE (kcal/mol)
1	C1-C2-C5-C6 -57°; C2 on C5 equatorial; C10 on C9 axial; C11 on C12 axial	0.00
2	C1-C2-C5-C6 -71°	2.57

### CC(C)(C)[C@H]1CCC[C@H]2CC[C@@H]21

conformer	shape	ΔE (kcal/mol)
1	C1-C2-C5-C6 58°; C2 on C5 equatorial; C10 on C9 equatorial; C11 on C12 equatorial	0.00
2	C1-C2-C5-C6 -54°	3.79

### CC(C)(C)[C@H]1CCC[C@@H]2CC[C@@H]21

conformer	shape	ΔE (kcal/mol)
1	C1-C2-C5-C6 64°	0.00
2	C1-C2-C5-C6 -51°	1.29
3	C1-C2-C5-C6 -79°	3.03

### CC(C)(C)[C@H]1CCC[C@H]2CCC[C@H]2C1

conformer	shape	ΔE (kcal/mol)
1	C1-C2-C5-C6 169°	0.00
2	C1-C2-C5-C6 171°	1.31
3	C1-C2-C5-C6 177°	2.57
4	C1-C2-C5-C6 -179°	4.92

### CC(C)(C)[C@H]1CCC[C@H]2CCC[C@@H]2C1

conformer	shape	ΔE (kcal/mol)
1	C1-C2-C5-C6 66°	0.00
2	C1-C2-C5-C6 166°	3.64
3	C1-C2-C5-C6 151°	5.23